# Bonds broken and formed (computed, gas phase, 298.15 K, bond dissociation enthalpies in kcal/mol, from a machine-learned potential, ±0.5 kcal/mol)

O=C(O)C1CN(F)CCO1 + hydrogen bromide (Br) → O=C(O)C1CN(Br)CCO1 + hydrogen fluoride (F)
Broken: N-F in O=C(O)C1CN(F)CCO1 70.9, Br-H in hydrogen bromide (Br) 87.2
Formed: N-Br in O=C(O)C1CN(Br)CCO1 48.1, F-H in hydrogen fluoride (F) 136.3
ΔH = 158.1 - 184.4 = -26.3 kcal/mol